Computed tautomers (gas phase, 298.15 K, machine-learned potential, ±0.3 kcal/mol)

tautomer A: tautomer B, ΔH (A to B) (kcal/mol), ΔG (A to B) (kcal/mol)
OCCNC(O)=CBr: O=C(CBr)NCCO, -23.7, -23.5
OCCN=C(O)CBr: O=C(CBr)NCCO, -13.7, -13.9
OC(=CBr)NCF: O=C(CBr)NCF, -20.6, -21.1
OC(CBr)=NCF: O=C(CBr)NCF, -13.5, -13.8
OCNC(O)=CBr: O=C(CBr)NCO, -23.9, -24.0
OCN=C(O)CBr: O=C(CBr)NCO, -14.7, -14.9
OCCN=C(O)CCO: O=C(CCO)NCCO, -14.3, -15.0
OCC=C(O)NCCO: O=C(CCO)NCCO, -23.9, -24.2
OCC=C(O)NCF: O=C(CCO)NCF, -21.7, -21.8
OCCC(O)=NCF: O=C(CCO)NCF, -12.3, -12.6
OCCC(O)=NCO: O=C(CCO)NCO, -11.9, -12.4
OCC=C(O)NCO: O=C(CCO)NCO, -23.9, -23.9
OCC=C(O)NCS: O=C(CCO)NCS, -25.2, -25.1
OCCC(O)=NCS: O=C(CCO)NCS, -13.0, -13.5
OC(=CCl)NCBr: O=C(CCl)NCBr, -20.4, -20.8
OC(CCl)=NCBr: O=C(CCl)NCBr, -15.1, -15.3
OCCNC(O)=CCl: O=C(CCl)NCCO, -23.7, -23.4
OCCN=C(O)CCl: O=C(CCl)NCCO, -14.5, -14.5
OC(CCl)=NCF: O=C(CCl)NCF, -16.4, -16.8
OC(=CCl)NCF: O=C(CCl)NCF, -20.6, -21.1
OCNC(O)=CCl: O=C(CCl)NCO, -23.9, -24.0
OCN=C(O)CCl: O=C(CCl)NCO, -15.5, -15.6
OC(=CCl)NCS: O=C(CCl)NCS, -23.8, -23.7
OC(CCl)=NCS: O=C(CCl)NCS, -15.4, -15.6